## Enthalpies of isomers of C4H9NO (calculated, isolated molecules, 298.15 K, machine-learned potential, ±0.007 eV)

| isomer | ΔH relative to the lowest isomer listed (eV) |
| --- | --- |
| C/C=C/OCN | 0.000 |
| C/C=C\OCN | 0.011 |